Calculated bonds broken and formed (isolated molecules, 298.15 K, bond dissociation enthalpies in kcal/mol, ±0.5 kcal/mol)

COCC[N+](=O)[O-] + hydrogen fluoride, F -> O=[N+]([O-])CCF + methanol, CO
Broken: C-O in COCC[N+](=O)[O-] 86.4, F-H in hydrogen fluoride, F 136.3
Formed: C-F in O=[N+]([O-])CCF 111.8, O-H in methanol, CO 104.7
ΔH = 222.7 - 216.5 = 6.2 kcal/mol